Calculated heats of reaction (isolated molecules, 298.15 K, from a machine-learned potential, ±0.5 kcal/mol)

{"reaction": "CC(N)CC(=O)O + methane (C) = CCC(C)N + formic acid (O=CO)", "type": "exchange of groups with methane", "reaction_enthalpy_kcal_per_mol": 11.4, "gibbs_energy_of_reaction_kcal_per_mol": 9.4}
{"reaction": "CC(N)CC(=O)O + methanol (CO) = COC(=O)CC(C)N + water (O)", "type": "esterification with methanol", "reaction_enthalpy_kcal_per_mol": -4.8, "gibbs_energy_of_reaction_kcal_per_mol": -3.6}
{"reaction": "CC(N)CC(=O)O + methane (C) = propionic acid (CCC(=O)O) + ethylamine (CCN)", "type": "exchange of groups with methane", "reaction_enthalpy_kcal_per_mol": 7.0, "gibbs_energy_of_reaction_kcal_per_mol": 4.3}
{"reaction": "CC(N)CC(=O)O + chlorine (ClCl) = CC(N)C(Cl)C(=O)O + hydrogen chloride (Cl)", "type": "chlorination of a saturated carbon", "reaction_enthalpy_kcal_per_mol": -27.3, "gibbs_energy_of_reaction_kcal_per_mol": -25.9}
{"reaction": "CC(N)CCC#N + methane (C) = CC(C)N + CCC#N", "type": "exchange of groups with methane", "reaction_enthalpy_kcal_per_mol": 3.6, "gibbs_energy_of_reaction_kcal_per_mol": 1.6}
{"reaction": "CC(N)CCC#N + methane (C) = ethane (CC) + N#CCCCN", "type": "exchange of groups with methane", "reaction_enthalpy_kcal_per_mol": 5.8, "gibbs_energy_of_reaction_kcal_per_mol": 4.8}
{"reaction": "CC(N)CCC#N + chlorine (ClCl) = CC(N)C(Cl)CC#N + hydrogen chloride (Cl)", "type": "chlorination of a saturated carbon", "reaction_enthalpy_kcal_per_mol": -30.1, "gibbs_energy_of_reaction_kcal_per_mol": -29.3}
{"reaction": "CC(N)CCC#N + water (O) = CC(N)CCC(N)=O", "type": "addition of water to the C≡N bond", "reaction_enthalpy_kcal_per_mol": -17.0, "gibbs_energy_of_reaction_kcal_per_mol": -5.2}
{"reaction": "CC(N)CCO = C=CC(C)N + water (O)", "type": "loss of water", "reaction_enthalpy_kcal_per_mol": 11.5, "gibbs_energy_of_reaction_kcal_per_mol": -0.3}
{"reaction": "CC(N)CCO + chlorine (ClCl) = CC(N)CC(O)Cl + hydrogen chloride (Cl)", "type": "chlorination of a saturated carbon", "reaction_enthalpy_kcal_per_mol": -33.5, "gibbs_energy_of_reaction_kcal_per_mol": -33.0}
{"reaction": "CC(N)CCO + chlorine (ClCl) = CC(N)(Cl)CCO + hydrogen chloride (Cl)", "type": "chlorination of a saturated carbon", "reaction_enthalpy_kcal_per_mol": -36.0, "gibbs_energy_of_reaction_kcal_per_mol": -35.2}
{"reaction": "CC(N)CCO + methane (C) = 1-propanol (CCCO) + ethylamine (CCN)", "type": "exchange of groups with methane", "reaction_enthalpy_kcal_per_mol": 8.9, "gibbs_energy_of_reaction_kcal_per_mol": 5.8}